Computed electron affinities of radicals (gas phase, 298.15 K, machine-learned potential, ±0.5 kcal/mol)

radical,anion,electron affinity (kcal/mol)
c1ccc(CC2CC[N]C2)cc1,c1ccc(CC2CC[N-]C2)cc1,18.1
CC(=O)[C]1CCN(S)C(=O)C1,CC(=O)[C-]1CCN(S)C(=O)C1,47.5
CC(=O)C1CCN([S])C(=O)C1,CC(=O)C1CCN([S-])C(=O)C1,51.8
[CH2]C(=O)C1CCN(S)C(=O)C1,[CH2-]C(=O)C1CCN(S)C(=O)C1,55.0
C#CCC(O)[CH]S(C)(=O)=O,C#CCC(O)[CH-]S(C)(=O)=O,57.6
C#CCC(O)CS([CH2])(=O)=O,C#CCC(O)CS([CH2-])(=O)=O,60.1
CS[CH]C(=O)Br,CS[CH-]C(=O)Br,60.9
C#CCC([O])CS(C)(=O)=O,C#CCC([O-])CS(C)(=O)=O,72.0
[C]#CCC(O)CS(C)(=O)=O,[C-]#CCC(O)CS(C)(=O)=O,84.7